Computed torsional profiles of N#CCCC(F)F (gas phase, the rest relaxed at each angle, atoms numbered as in the SMILES, hydrogens last, ±0.4 kJ/mol):

C2-C3-C4-C5 angle (degrees): torsional energy (kJ/mol)
0: 28
30: 20
60: 10
90: 8
120: 12
150: 5
180: 0
210: 5
240: 12
270: 8
300: 10
330: 20